Bond dissociation enthalpies (calculated, isolated molecules, 298.15 K, some bonds left out, ±0.02 eV):

**CC(=O)C1CCNCC1**

| bond | radicals formed | bond dissociation enthalpy (eV) |
| --- | --- | --- |
| C-H | CC(=O)C1[CH]CNCC1 + [H] (hydrogen atom) | 4.331 |
| C-H | [CH2]C(=O)C1CCNCC1 + [H] (hydrogen atom) | 4.138 |
| N-H | CC(=O)C1CC[N]CC1 + [H] (hydrogen atom) | 4.120 |
| C-H | CC(=O)C1C[CH]NCC1 + [H] (hydrogen atom) | 3.965 |
| C-H | CC(=O)[C]1CCNCC1 + [H] (hydrogen atom) | 3.815 |
| C-C | [CH3] (methyl radical) + O=[C]C1CCNCC1 | 3.608 |
| C-C | C[C]=O (acetyl radical) + [CH]1CCNCC1 | 3.540 |

**CC(=O)N1CCCCC1**

| bond | radicals formed | bond dissociation enthalpy (eV) |
| --- | --- | --- |
| C-H | CC(=O)N1C[CH]CCC1 + [H] (hydrogen atom) | 4.356 |
| C-H | [CH2]C(=O)N1CCCCC1 + [H] (hydrogen atom) | 4.299 |
| C-H | CC(=O)N1CC[CH]CC1 + [H] (hydrogen atom) | 4.296 |
| C-H | CC(=O)N1[CH]CCCC1 + [H] (hydrogen atom) | 4.058 |
| C-N | C[C]=O (acetyl radical) + C1CC[N]CC1 | 3.961 |
| C-C | [CH3] (methyl radical) + O=[C]N1CCCCC1 | 3.716 |

**CC(C)C1CCNCC1**

| bond | radicals formed | bond dissociation enthalpy (eV) |
| --- | --- | --- |
| C-H | [CH2]C(C)C1CCNCC1 + [H] (hydrogen atom) | 4.397 |
| C-H | CC(C)C1[CH]CNCC1 + [H] (hydrogen atom) | 4.330 |
| C-H | CC(C)[C]1CCNCC1 + [H] (hydrogen atom) | 4.214 |
| C-H | C[C](C)C1CCNCC1 + [H] (hydrogen atom) | 4.190 |
| N-H | CC(C)C1CC[N]CC1 + [H] (hydrogen atom) | 4.122 |
| C-H | CC(C)C1C[CH]NCC1 + [H] (hydrogen atom) | 3.980 |
| C-C | [CH3] (methyl radical) + C[CH]C1CCNCC1 | 3.783 |
| C-C | C[CH]C (isopropyl radical) + [CH]1CCNCC1 | 3.723 |

**CC1CCN(C#N)CC1**

| bond | radicals formed | bond dissociation enthalpy (eV) |
| --- | --- | --- |
| C-N | CC1CC[N]CC1 + [C]#N | 4.832 |
| C-H | [CH2]C1CCN(C#N)CC1 + [H] (hydrogen atom) | 4.438 |
| C-H | CC1[CH]CN(C#N)CC1 + [H] (hydrogen atom) | 4.377 |
| C-H | C[C]1CCN(C#N)CC1 + [H] (hydrogen atom) | 4.229 |
| C-H | CC1C[CH]N(C#N)CC1 + [H] (hydrogen atom) | 4.105 |
| C-C | [CH3] (methyl radical) + N#CN1CC[CH]CC1 | 3.890 |

**CC1CCN(C)CC1**

| bond | radicals formed | bond dissociation enthalpy (eV) |
| --- | --- | --- |
| C-H | [CH2]C1CCN(C)CC1 + [H] (hydrogen atom) | 4.425 |
| C-H | CC1[CH]CN(C)CC1 + [H] (hydrogen atom) | 4.361 |
| C-H | C[C]1CCN(C)CC1 + [H] (hydrogen atom) | 4.224 |
| C-H | [CH2]N1CCC(C)CC1 + [H] (hydrogen atom) | 4.016 |
| C-H | CC1C[CH]N(C)CC1 + [H] (hydrogen atom) | 3.993 |
| C-C | [CH3] (methyl radical) + CN1CC[CH]CC1 | 3.885 |
| C-N | CC1CC[N]CC1 + [CH3] (methyl radical) | 3.499 |

**CC1CCN(Cl)CC1**

| bond | radicals formed | bond dissociation enthalpy (eV) |
| --- | --- | --- |
| C-H | [CH2]C1CCN(Cl)CC1 + [H] (hydrogen atom) | 4.360 |
| C-H | CC1[CH]CN(Cl)CC1 + [H] (hydrogen atom) | 4.343 |
| C-H | C[C]1CCN(Cl)CC1 + [H] (hydrogen atom) | 4.168 |
| C-C | [CH3] (methyl radical) + ClN1CC[CH]CC1 | 3.829 |
| Cl-N | CC1CC[N]CC1 + [Cl] (chlorine atom) | 2.520 |

**CC1CCN(S)CC1**

| bond | radicals formed | bond dissociation enthalpy (eV) |
| --- | --- | --- |
| C-H | [CH2]C1CCN(S)CC1 + [H] (hydrogen atom) | 4.216 |
| C-H | CC1[CH]CN(S)CC1 + [H] (hydrogen atom) | 4.156 |
| C-H | C[C]1CCN(S)CC1 + [H] (hydrogen atom) | 4.136 |
| C-H | CC1C[CH]N(S)CC1 + [H] (hydrogen atom) | 3.859 |
| C-C | [CH3] (methyl radical) + SN1CC[CH]CC1 | 3.686 |
| S-H | CC1CCN([S])CC1 + [H] (hydrogen atom) | 2.848 |
| N-S | CC1CC[N]CC1 + [SH] (sulfanyl radical) | 2.542 |

**CCC1CCN(N)CC1**

| bond | radicals formed | bond dissociation enthalpy (eV) |
| --- | --- | --- |
| C-H | [CH2]CC1CCN(N)CC1 + [H] (hydrogen atom) | 4.379 |
| C-H | CCC1[CH]CN(N)CC1 + [H] (hydrogen atom) | 4.351 |
| C-H | C[CH]C1CCN(N)CC1 + [H] (hydrogen atom) | 4.283 |
| C-H | CC[C]1CCN(N)CC1 + [H] (hydrogen atom) | 4.244 |
| C-H | CCC1C[CH]N(N)CC1 + [H] (hydrogen atom) | 4.021 |
| C-C | [CH3] (methyl radical) + [CH2]C1CCN(N)CC1 | 3.884 |
| C-C | [CH2]C (ethyl radical) + NN1CC[CH]CC1 | 3.824 |
| N-H | CCC1CCN([NH])CC1 + [H] (hydrogen atom) | 3.525 |
| N-N | CCC1CC[N]CC1 + [NH2] (amino radical) | 2.789 |